# Calculated reaction enthalpies from bond strengths (gas phase, 298.15 K, bond dissociation enthalpies in kcal/mol, from a machine-learned potential, ±0.5 kcal/mol)

C#CC(C)=NC + CCl (chloromethane) -> CN=C(C)C + C#CCl (chloroacetylene); broken C-C in C#CC(C)=NC 119.4, C-Cl in CCl (chloromethane) 83.6; formed C-C in CN=C(C)C 86.9, C-Cl in C#CCl (chloroacetylene) 109.6; ΔH 203.0 - 196.5 = 6.5 kcal/mol